# Electron affinities of radicals, computed (isolated molecules, 298.15 K, ±0.02 eV)

radical: anion, electron affinity (eV)
N[C](O)C(=O)OCCc1ccccc1: N[C-](O)C(=O)OCCc1ccccc1, 0.976
N[C](O)C(=O)OCc1ccccc1: N[C-](O)C(=O)OCc1ccccc1, 0.992
N[C](O)C(=O)OCS: N[C-](O)C(=O)OCS, 1.094
N[C](O)C(=O)OCCl: N[C-](O)C(=O)OCCl, 1.261
N[C](O)C(=O)OCBr: N[C-](O)C(=O)OCBr, 1.448
[NH]C(O)C(=O)OCCc1ccccc1: [NH-]C(O)C(=O)OCCc1ccccc1, 1.790
N[C](S)C(=O)OCBr: N[C-](S)C(=O)OCBr, 1.878
N[C](O)C(=O)OCC(=O)O: N[C-](O)C(=O)OCC(=O)O, 1.894
[NH]C(O)C(=O)OCS: [NH-]C(O)C(=O)OCS, 1.922
[NH]C(O)C(=O)OCc1ccccc1: [NH-]C(O)C(=O)OCc1ccccc1, 1.945
[NH]C(O)C(=O)OCCl: [NH-]C(O)C(=O)OCCl, 2.044
[NH]C(O)C(=O)OCBr: [NH-]C(O)C(=O)OCBr, 2.048
NC(S)C(=O)O[CH]C(=O)O: NC(S)C(=O)O[CH-]C(=O)O, 2.079
N[C](S)C(=O)OCC(=O)O: N[C-](S)C(=O)OCC(=O)O, 2.232
NC(O)C(=O)O[CH]C(=O)O: NC(O)C(=O)O[CH-]C(=O)O, 2.342
NC([O])C(=O)OCCc1ccccc1: NC([O-])C(=O)OCCc1ccccc1, 2.656
NC(O)C(=O)OC[S]: NC(O)C(=O)OC[S-], 2.741
NC([O])C(=O)OCS: NC([O-])C(=O)OCS, 2.770
NC([S])C(=O)OCBr: NC([S-])C(=O)OCBr, 2.792
NC([O])C(=O)OCc1ccccc1: NC([O-])C(=O)OCc1ccccc1, 2.844
NC([O])C(=O)OCBr: NC([O-])C(=O)OCBr, 2.855
NC([O])C(=O)OCCl: NC([O-])C(=O)OCCl, 2.902
NC([S])C(=O)OCC(=O)O: NC([S-])C(=O)OCC(=O)O, 2.924
NC([O])C(=O)OCC(=O)O: NC([O-])C(=O)OCC(=O)O, 3.305
NC(S)C(=O)OCC([O])=O: NC(S)C(=O)OCC(=O)[O-], 4.250
NC(O)C(=O)OCC([O])=O: NC(O)C(=O)OCC(=O)[O-], 4.357